Computed acidities of CN1CC(C#N)CC1=O (isolated molecules, 298.15 K, from a machine-learned potential, ±2 kJ/mol)

ion formed: atom | deprotonation enthalpy (kJ/mol)
CN1CC(C#N)[CH-]C1=O: C | 1510.8
CN1C[C-](C#N)CC1=O: C | 1523.0